**Conformers (computed, gas phase, atoms numbered as in the SMILES, hydrogens last, machine-learned potential, ±0.4 kJ/mol)**

**C#COC[C@@]1(S)CC[C@H]1C**

| conformer | shape | relative energy (kJ/mol) |
| --- | --- | --- |
| 1 | C2-O3-C4-C5 -179°; O3-C4-C5-S6 62°; C4-C5-S6-H14 -52° | 0.00 |
| 2 | C2-O3-C4-C5 178°; O3-C4-C5-S6 -65°; C4-C5-S6-H14 51° | 0.39 |
| 3 | C2-O3-C4-C5 -179°; O3-C4-C5-S6 -176°; C4-C5-S6-H14 58° | 2.20 |
| 4 | C2-O3-C4-C5 -180°; O3-C4-C5-S6 65°; C4-C5-S6-H14 -63° | 2.97 |
| 5 | C2-O3-C4-C5 -179°; O3-C4-C5-S6 -172°; C4-C5-S6-H14 -174° | 5.89 |

**C#COC[C@@]12N[C@@H](C(=O)NC(C)(C)C)N[C@@]1(OC)[C@@](C)(Cl)CS2**

| conformer | shape | relative energy (kJ/mol) |
| --- | --- | --- |
| 1 | C2-O3-C4-C5 164°; O3-C4-C5-N6 57°; N6-C7-C8-O9 153°; C7-C8-N10-C11 179°; C8-N10-C11-C12 64°; hydrogen bond N10-H···N6 2.19 Å | 0.00 |
| 2 | C2-O3-C4-C5 169°; O3-C4-C5-N6 161°; N6-C7-C8-O9 146°; C7-C8-N10-C11 178°; C8-N10-C11-C12 64°; hydrogen bond N10-H···N6 2.25 Å | 14.01 |
| 3 | C2-O3-C4-C5 173°; O3-C4-C5-N6 -56°; N6-C7-C8-O9 -18°; C7-C8-N10-C11 -177°; C8-N10-C11-C12 -62°; hydrogen bond N6-H···O9 2.16 Å; hydrogen bond N15-H···O3 2.16 Å | 16.40 |
| 4 | C2-O3-C4-C5 -102°; O3-C4-C5-N6 161°; N6-C7-C8-O9 141°; C7-C8-N10-C11 177°; C8-N10-C11-C12 -180° | 16.49 |
| 5 | C2-O3-C4-C5 177°; O3-C4-C5-N6 -57°; N6-C7-C8-O9 -22°; C7-C8-N10-C11 178°; C8-N10-C11-C12 61°; hydrogen bond N6-H···O9 2.20 Å; hydrogen bond N15-H···O3 2.25 Å | 23.89 |

**C#COC[C@@]12N[C@H](C(=O)NC(C)(C)C)N[C@@]1(OC)[C@@](C)(Cl)CS2**

| conformer | shape | relative energy (kJ/mol) |
| --- | --- | --- |
| 1 | C2-O3-C4-C5 178°; O3-C4-C5-N6 -57°; N6-C7-C8-O9 7°; C7-C8-N10-C11 -177°; C8-N10-C11-C12 61°; hydrogen bond N6-H···O9 2.17 Å; hydrogen bond N15-H···O3 2.21 Å | 0.00 |
| 2 | C2-O3-C4-C5 94°; O3-C4-C5-N6 -53°; N6-C7-C8-O9 176°; C7-C8-N10-C11 174°; C8-N10-C11-C12 63°; hydrogen bond N10-H···N6 2.10 Å | 7.98 |
| 3 | C2-O3-C4-C5 177°; O3-C4-C5-N6 54°; N6-C7-C8-O9 -172°; C7-C8-N10-C11 178°; C8-N10-C11-C12 62°; hydrogen bond N6-H···O3 2.14 Å; hydrogen bond N10-H···N6 2.11 Å | 9.60 |
| 4 | C2-O3-C4-C5 -98°; O3-C4-C5-N6 57°; N6-C7-C8-O9 9°; C7-C8-N10-C11 -177°; C8-N10-C11-C12 -61° | 17.77 |